## Calculated proton affinities (gas phase, 298.15 K, from a machine-learned potential, ±0.5 kcal/mol)

### CC(C)C1CCC(C=O)C1

ion formed: atom | proton affinity (kcal/mol)
CC(C)C1CCC(C=[OH+])C1: O | 194.5

### CC(C)C1CCC(CN)C1

CC(C)C1CCC(C[NH3+])C1: N | 222.8

### CC(C)C1CCC(CO)C1

CC(C)C1CCC(C[OH2+])C1: O | 191.7